**Enthalpies of homolysis (calculated, isolated molecules, 298.15 K, from a machine-learned potential, ±0.4 kcal/mol)**

O=COCC[SiH3]:

| bond | radicals formed | enthalpy of homolysis (kcal/mol) |
| --- | --- | --- |
| C-Si | [CH2]COC=O + [SiH3] | 86.9 |
| C-C | [CH2]OC=O + [CH2][SiH3] | 87.1 |
| C-O | [O]C=O + [CH2]C[SiH3] | 90.0 |
| Si-H | O=COCC[SiH2] + hydrogen atom, [H] | 92.7 |
| C-H | O=CO[CH]C[SiH3] + hydrogen atom, [H] | 96.9 |
| C-H | O=COC[CH][SiH3] + hydrogen atom, [H] | 98.0 |
| C-H | O=[C]OCC[SiH3] + hydrogen atom, [H] | 98.9 |
| C-O | formyl radical, [CH]=O + [O]CC[SiH3] | 101.2 |

C=CS(=O)(=O)CC:

| bond | radicals formed | enthalpy of homolysis (kcal/mol) |
| --- | --- | --- |
| C-S | C=C[S](=O)=O + ethyl radical, [CH2]C | 72.1 |
| C-S | vinyl radical, [CH]=C + CC[S](=O)=O | 79.8 |
| C-C | [CH2]S(=O)(=O)C=C + methyl radical, [CH3] | 93.3 |
| C-H | C=CS(=O)(=O)[CH]C + hydrogen atom, [H] | 99.9 |
| C-H | [CH2]CS(=O)(=O)C=C + hydrogen atom, [H] | 101.5 |
| C-H | [CH]=CS(=O)(=O)CC + hydrogen atom, [H] | 111.0 |
| C-H | C=[C]S(=O)(=O)CC + hydrogen atom, [H] | 111.2 |